Reaction thermochemistry (calculated, gas phase, 298.15 K, ±0.7 kcal/mol)

reaction: ΔH (kcal/mol), Gibbs energy of reaction (kcal/mol)
- O=S(=O)(CCl)c1nc(O)co1 + Cl → CS(=O)(=O)c1nc(O)co1 + ClCl: 22.2, 21.6
- CS(=O)(=O)c1nc(O)c([N+](=O)[O-])o1 + O → CS(=O)(=O)c1nc(O)co1 + O[N+](=O)[O-]: 24.4, 22.5
- CS(=O)(=O)c1nc(O)c(Cl)o1 + Cl → CS(=O)(=O)c1nc(O)co1 + ClCl: 23.7, 23.3
- CC(C)(CCl)c1nn[nH]n1 + Cl → CC(C)(C)c1nn[nH]n1 + ClCl: 28.1, 27.6
- CC(C)(C)O + CS → CC(C)(O)CS + C: -5.0, -2.6
- CC(O)(CS)CCl + Cl → CC(C)(O)CS + ClCl: 28.0, 27.6
- CC(C)(O)C(S)Cl + Cl → CC(C)(O)CS + ClCl: 27.2, 26.5
- C#Cc1cccnc1C(C)C + CC → C#Cc1cccnc1C(C)(C)C + C: -1.7, 0.1
- C#C + Cc1cccnc1C(C)(C)C → C#Cc1cccnc1C(C)(C)C + C: -10.5, -10.4
- C#Cc1cccnc1C(C)(C)CCl + Cl → C#Cc1cccnc1C(C)(C)C + ClCl: 28.7, 28.1
- C#Cc1cc([N+](=O)[O-])cnc1C(C)(C)C + O → C#Cc1cccnc1C(C)(C)C + O[N+](=O)[O-]: 28.1, 26.8
- CS(=O)(=O)C1CCN(C(N)=O)CC1 → CS(=O)(=O)C1CCN(C#N)CC1 + O: 30.4, 18.4
- CS(=O)(=O)C1CCN(C#N)C(Cl)C1 + Cl → CS(=O)(=O)C1CCN(C#N)CC1 + ClCl: 32.1, 31.3
- CS(=O)(=O)C1CCN(C#N)CC1Cl + Cl → CS(=O)(=O)C1CCN(C#N)CC1 + ClCl: 27.9, 27.0
- N=C(O)C(Cl)B(O)O + Cl → N=C(O)CB(O)O + ClCl: 24.7, 23.9
- NC(O)CB(O)O → N=C(O)CB(O)O + [H][H]: 13.7, 4.9
- CCB(O)O + N=CO → N=C(O)CB(O)O + C: -12.6, -10.1
- CB(O)O + CC(=N)O → N=C(O)CB(O)O + C: -4.1, -1.0
- CSc1cccnc1NC(=O)CCl + Cl → CSc1cccnc1NC(C)=O + ClCl: 24.9, 23.9
- CSc1ccc([N+](=O)[O-])nc1NC(C)=O + O → CSc1cccnc1NC(C)=O + O[N+](=O)[O-]: 28.8, 27.5
- CSc1ccc(Cl)nc1NC(C)=O + Cl → CSc1cccnc1NC(C)=O + ClCl: 30.7, 30.2
- CC + CSc1cccnc1NC=O → CSc1cccnc1NC(C)=O + C: -6.9, -5.9